Effects of one substituent, computed (gas phase, 298.15 K, machine-learned potential, ±2 kJ/mol)

Bond dissociation enthalpy

substituent	molecule	product	bond dissociation enthalpy (kJ/mol)
silyl	CC(C[SiH3])OC(=O)Cc1cccs1	[CH2]C(C[SiH3])OC(=O)Cc1cccs1 + [H]	431
2-hydroxyethyl	CC(CCCO)OC(=O)Cc1cccs1	[CH2]C(CCCO)OC(=O)Cc1cccs1 + [H]	431
hydroxymethyl	CC(CCO)OC(=O)Cc1cccs1	[CH2]C(CCO)OC(=O)Cc1cccs1 + [H]	431
H	CC(C)OC(=O)Cc1cccs1	[CH2]C(C)OC(=O)Cc1cccs1 + [H]	431
ethynyl	C#CCC(C)OC(=O)Cc1cccs1	C#CCC([CH2])OC(=O)Cc1cccs1 + [H]	432
fluoro	CC(CF)OC(=O)Cc1cccs1	[CH2]C(CF)OC(=O)Cc1cccs1 + [H]	433

Deprotonation enthalpy

substituent	molecule	product	deprotonation enthalpy (kJ/mol)
nitro	O=C1CC([N+](=O)[O-])CCN1C(F)(F)F	O=C1[CH-]C([N+](=O)[O-])CCN1C(F)(F)F	1439
carbamoyl	NC(=O)C1CCN(C(F)(F)F)C(=O)C1	NC(=O)C1[CH-]C(=O)N(C(F)(F)F)CC1	1467
acetyl	CC(=O)C1CCN(C(F)(F)F)C(=O)C1	CC(=O)C1[CH-]C(=O)N(C(F)(F)F)CC1	1477
methylthio	CSC1CCN(C(F)(F)F)C(=O)C1	CSC1[CH-]C(=O)N(C(F)(F)F)CC1	1478
hydroxymethyl	O=C1CC(CO)CCN1C(F)(F)F	O=C1[CH-]C(CO)CCN1C(F)(F)F	1480
methoxycarbonyl	COC(=O)C1CCN(C(F)(F)F)C(=O)C1	COC(=O)C1[CH-]C(=O)N(C(F)(F)F)CC1	1488
phenyl	O=C1CC(c2ccccc2)CCN1C(F)(F)F	O=C1[CH-]C(c2ccccc2)CCN1C(F)(F)F	1494
aminomethyl	NCC1CCN(C(F)(F)F)C(=O)C1	NCC1[CH-]C(=O)N(C(F)(F)F)CC1	1499
vinyl	C=CC1CCN(C(F)(F)F)C(=O)C1	C=CC1[CH-]C(=O)N(C(F)(F)F)CC1	1504
isopropyl	CC(C)C1CCN(C(F)(F)F)C(=O)C1	CC(C)C1[CH-]C(=O)N(C(F)(F)F)CC1	1509
methyl	CC1CCN(C(F)(F)F)C(=O)C1	CC1[CH-]C(=O)N(C(F)(F)F)CC1	1513
ethyl	CCC1CCN(C(F)(F)F)C(=O)C1	CCC1[CH-]C(=O)N(C(F)(F)F)CC1	1514

substituent	molecule	product	deprotonation enthalpy (kJ/mol)
nitro	NC(Cc1ccccc1)C[N+](=O)[O-]	NC([CH-][N+](=O)[O-])Cc1ccccc1	1456
formyl	NC(CC=O)Cc1ccccc1	NC([CH-]C=O)Cc1ccccc1	1493
acetyl	CC(=O)CC(N)Cc1ccccc1	CC(=O)[CH-]C(N)Cc1ccccc1	1510
methylsulfonyl	CS(=O)(=O)CC(N)Cc1ccccc1	CS(=O)(=O)[CH-]C(N)Cc1ccccc1	1519
carboxy	NC(CC(=O)O)Cc1ccccc1	NC([CH-]C(=O)O)Cc1ccccc1	1523
methoxycarbonyl	COC(=O)CC(N)Cc1ccccc1	COC(=O)[CH-]C(N)Cc1ccccc1	1534
cyano	N#CCC(N)Cc1ccccc1	N#C[CH-]C(N)Cc1ccccc1	1535
carbamoyl	NC(=O)CC(N)Cc1ccccc1	NC(=O)[CH-]C(N)Cc1ccccc1	1540